Conformers of COC(=O)C/C(=N\O)c1ccc(OC)cc1 (calculated, gas phase, atoms numbered as in the SMILES, hydrogens last, machine-learned potential, ±0.004 eV):

| conformer | shape | energy above the lowest (eV) |
| --- | --- | --- |
| 1 | C1-O2-C3-O4 2°; O2-C3-C5-C6 48°; C3-C5-C6-N7 -125°; C6-N7-O8-H22 180°; C5-C6-C9-C10 -164° | 0.000 |
| 2 | C1-O2-C3-O4 0°; O2-C3-C5-C6 152°; C3-C5-C6-N7 -79°; C6-N7-O8-H22 179°; C5-C6-C9-C10 149° | 0.013 |
| 3 | C1-O2-C3-O4 2°; O2-C3-C5-C6 48°; C3-C5-C6-N7 -127°; C6-N7-O8-H22 -180°; C5-C6-C9-C10 18° | 0.013 |
| 4 | C1-O2-C3-O4 0°; O2-C3-C5-C6 -156°; C3-C5-C6-N7 80°; C6-N7-O8-H22 -178°; C5-C6-C9-C10 32° | 0.017 |
| 5 | C1-O2-C3-O4 1°; O2-C3-C5-C6 34°; C3-C5-C6-N7 73°; C6-N7-O8-H22 -179°; C5-C6-C9-C10 29° | 0.022 |